## Enthalpies of homolysis, calculated (isolated molecules, 298.15 K, ±0.5 kcal/mol)

### C=CC=NC1CO1

bond	radicals formed	enthalpy of homolysis (kcal/mol)
C-H	[CH]=CC=NC1CO1 + hydrogen atom, [H]	112.5
C-H	C=[C]C=NC1CO1 + hydrogen atom, [H]	108.2
C-C	vinyl radical, [CH]=C + [CH]=NC1CO1	106.9
C-H	C=CC=NC1[CH]O1 + hydrogen atom, [H]	103.9
C-H	C=C[C]=NC1CO1 + hydrogen atom, [H]	100.4
C-H	C=CC=N[C]1CO1 + hydrogen atom, [H]	87.7
C-N	C=CC=[N] + [CH]1CO1	86.5

### N#CC(N)CS

bond	radicals formed	enthalpy of homolysis (kcal/mol)
C-C	[C]#N + N[CH]CS	110.8
N-H	N#CC([NH])CS + hydrogen atom, [H]	103.8
C-H	N#CC(N)[CH]S + hydrogen atom, [H]	94.8
S-H	N#CC(N)C[S] + hydrogen atom, [H]	88.2
C-H	N#C[C](N)CS + hydrogen atom, [H]	82.6
C-N	N#C[CH]CS + amino radical, [NH2]	78.9
C-S	[CH2]C(N)C#N + sulfanyl radical, [SH]	76.9
C-C	N#C[CH]N + [CH2]S	68.8

### O=C(O)C1COC(S)C1

bond	radicals formed	enthalpy of homolysis (kcal/mol)
O-H	[O]C(=O)C1COC(S)C1 + hydrogen atom, [H]	109.7
C-O	O=[C]C1COC(S)C1 + hydroxyl radical, [OH]	109.6
C-H	O=C(O)C1[CH]C(S)OC1 + hydrogen atom, [H]	99.0
C-H	O=C(O)C1[CH]OC(S)C1 + hydrogen atom, [H]	95.1
C-H	O=C(O)C1CO[C](S)C1 + hydrogen atom, [H]	93.3
C-H	O=C(O)[C]1COC(S)C1 + hydrogen atom, [H]	90.8
C-C	O=[C]O + SC1C[CH]CO1	90.1
S-H	O=C(O)C1COC([S])C1 + hydrogen atom, [H]	88.0
C-S	O=C(O)C1C[CH]OC1 + sulfanyl radical, [SH]	72.0

### CSCCC(C)C(N)=O

bond	radicals formed	enthalpy of homolysis (kcal/mol)
N-H	CSCCC(C)C([NH])=O + hydrogen atom, [H]	113.3
C-H	[CH2]C(CCSC)C(N)=O + hydrogen atom, [H]	102.2
C-N	CSCCC(C)[C]=O + amino radical, [NH2]	100.2
C-H	CSC[CH]C(C)C(N)=O + hydrogen atom, [H]	98.3
C-H	CSCC[C](C)C(N)=O + hydrogen atom, [H]	93.8
C-H	[CH2]SCCC(C)C(N)=O + hydrogen atom, [H]	93.7
C-H	CS[CH]CC(C)C(N)=O + hydrogen atom, [H]	93.3
C-C	C[CH]CCSC + N[C]=O	87.8
C-C	[CH2]SC + [CH2]C(C)C(N)=O	84.3
C-C	CSCC[CH]C(N)=O + methyl radical, [CH3]	84.1
C-C	[CH2]CSC + C[CH]C(N)=O	83.6
C-S	C[S] + [CH2]CC(C)C(N)=O	74.9
C-S	methyl radical, [CH3] + CC(CC[S])C(N)=O	74.1